**Computed bond dissociation enthalpies of OCCC1C2CC12 (isolated molecules, 298.15 K, machine-learned potential, ±1.8 kJ/mol)**

| bond | radicals formed | bond dissociation enthalpy (kJ/mol) |
| --- | --- | --- |
| C-H | OCCC1[C]2CC21 + [H] | 467.6 |
| O-H | [O]CCC1C2CC12 + [H] | 437.8 |
| C-H | OCCC1C2[CH]C21 + [H] | 417.1 |
| C-H | OCC[C]1C2CC12 + [H] | 408.4 |
| C-H | OC[CH]C1C2CC12 + [H] | 404.6 |
| C-O | [OH] + [CH2]CC1C2CC12 | 392.5 |
| C-H | O[CH]CC1C2CC12 + [H] | 391.3 |
| C-C | [CH2]CO + [CH]1C2CC12 | 378.0 |
| C-C | [CH2]O + [CH2]C1C2CC12 | 347.9 |